Relaxed molecules: calculated positions (bohr); atoms in the order of the SMILES, hydrogens last

**NC(=C=O)Cc1ccc(N)cc1**

Bonds of each atom but hydrogen, with their lengths:
N1: C2 2.700, H13 1.913, H14 1.910
C2: N1 2.700, C3 2.498, C5 2.846
C3: C2 2.498, O4 2.201
O4: C3 2.201
C5: C2 2.846, C6 2.856, H15 2.066, H16 2.064
C6: C5 2.856, C7 2.628, C12 2.637
C7: C6 2.628, C8 2.626, H17 2.046
C8: C7 2.626, C9 2.632, H18 2.048
C9: C8 2.632, N10 2.641, C11 2.642
N10: C9 2.641, H19 1.902, H20 1.902
C11: C9 2.642, C12 2.620, H21 2.046
C12: C6 2.637, C11 2.620, H22 2.047

22
NC(=C=O)Cc1ccc(N)cc1
N 1.438 4.410 -3.384
C 3.370 2.730 -2.528
C 5.119 2.110 -4.201
O 6.690 1.545 -5.636
C 3.407 1.604 0.085
C 1.019 0.147 0.660
C -0.457 0.716 2.759
C -2.650 -0.626 3.295
C -3.431 -2.587 1.722
N -5.697 -3.865 2.174
C -1.966 -3.163 -0.400
C 0.218 -1.811 -0.915
H -0.284 3.600 -3.188
H 1.441 6.031 -2.374
H 3.620 3.112 1.481
H 5.056 0.378 0.284
H 0.115 2.234 4.006
H -3.771 -0.140 4.938
H -5.758 -5.622 1.448
H -6.245 -3.856 3.995
H -2.554 -4.672 -1.650
H 1.320 -2.279 -2.575

**C=C/C=C/N[C@@H](C=C)[S@](C)=O**

Bonds of each atom but hydrogen, with their lengths:
C1: C2 2.531, H12 2.040, H13 2.044
C2: C1 2.531, C3 2.740, H14 2.050
C3: C2 2.740, C4 2.543, H15 2.044
C4: C3 2.543, N5 2.622, H16 2.048
N5: C4 2.622, C6 2.716, H17 1.916
C6: N5 2.716, C7 2.823, S9 3.504, H18 2.078
C7: C6 2.823, C8 2.516, H19 2.047
C8: C7 2.516, H20 2.041, H21 2.048
S9: C6 3.504, C10 3.387, O11 2.809
C10: S9 3.387, H22 2.057, H23 2.052, H24 2.056
O11: S9 2.809

24
C=C/C=C/N[C@@H](C=C)[S@](C)=O
C 0.049 3.416 7.200
C 0.456 4.179 4.821
C 0.149 2.589 2.611
C 0.577 3.474 0.266
N 0.274 2.184 -1.997
C -0.018 -0.516 -1.938
C -2.606 -1.363 -1.194
C -3.053 -3.378 0.245
S 0.500 -1.458 -5.273
C 1.611 -4.583 -4.586
O 2.723 0.030 -6.130
H 0.313 4.681 8.778
H -0.559 1.507 7.606
H 1.063 6.108 4.482
H -0.470 0.664 2.907
H 1.171 5.417 0.010
H 1.518 2.715 -3.354
H 1.438 -1.454 -0.790
H -4.144 -0.252 -1.962
H -4.957 -3.966 0.685
H -1.520 -4.472 1.050
H 3.347 -4.428 -3.493
H 1.979 -5.492 -6.389
H 0.157 -5.608 -3.555